## Proton affinities (computed, isolated molecules, 298.15 K, ±2 kJ/mol)

### NCc1coc(C2CC2)n1

| ion formed | atom | proton affinity (kJ/mol) |
| --- | --- | --- |
| NCc1coc(C2CC2)[nH+]1 | N | 954 |
| [NH3+]Cc1coc(C2CC2)n1 | N | 939 |

### NCc1coc(C=O)n1

| ion formed | atom | proton affinity (kJ/mol) |
| --- | --- | --- |
| [NH3+]Cc1coc(C=O)n1 | N | 902 |
| NCc1coc(C=O)[nH+]1 | N | 894 |
| NCc1coc(C=[OH+])n1 | O | 827 |